**Bonds broken and formed, computed (isolated molecules, 298.15 K, bond dissociation enthalpies in kcal/mol, machine-learned potential, ±0.6 kcal/mol)**

CC(=O)N(C)C1CNC2OOCC21 + chloromethane (CCl) -> methane (C) + CC(=O)N(C)C1(Cl)CNC2OOCC21: ΔH -6.6 kcal/mol
  broken: H-C in CC(=O)N(C)C1CNC2OOCC21 93.2, C-Cl in chloromethane (CCl) 83.6
  formed: H-C in methane (C) 104.7, C-Cl in CC(=O)N(C)C1(Cl)CNC2OOCC21 78.7